# Calculated geometry of C#CC[C@@H](C=C)S/C=C\Cc1ccccc1, C15H16S (isolated molecules, Å, at the energy minimum)

32
C#CC[C@@H](C=C)S/C=C\Cc1ccccc1
C 4.486 2.993 -2.753
C 3.668 2.272 -2.241
C 2.687 1.405 -1.589
C 1.927 2.114 -0.466
C 1.044 3.245 -0.893
C 0.737 3.563 -2.150
S 0.966 0.907 0.517
C -0.187 0.368 -0.689
C -0.681 -0.874 -0.747
C -0.302 -2.011 0.153
C -1.365 -2.289 1.191
C -2.090 -3.478 1.177
C -3.076 -3.722 2.130
C -3.346 -2.776 3.110
C -2.628 -1.583 3.130
C -1.648 -1.341 2.177
H 5.205 3.627 -3.210
H 3.197 0.540 -1.166
H 1.979 1.021 -2.326
H 2.648 2.485 0.266
H 0.612 3.814 -0.078
H 0.073 4.388 -2.360
H 1.151 3.035 -2.998
H -0.543 1.137 -1.364
H -1.456 -1.069 -1.480
H -0.149 -2.911 -0.445
H 0.643 -1.778 0.649
H -1.880 -4.220 0.417
H -3.629 -4.650 2.104
H -4.110 -2.963 3.851
H -2.834 -0.841 3.889
H -1.098 -0.408 2.194

Rotational constants (GHz): 1.463, 0.176, 0.169